## Geometry (calculated, isolated molecules, Å, at the energy minimum)

### O/N=C\[C@@H]1CCC[C@@H]2CCCC[C@@H]21, C11H19NO

32
O/N=C\[C@@H]1CCC[C@@H]2CCCC[C@@H]21
C -1.6091 -1.0143 -2.0011
C -0.3224 0.1616 1.9698
H 2.3806 0.3559 2.1917
O -0.2243 -2.6443 -2.5804
H 1.5032 2.8475 -1.2004
C 0.2461 -0.2975 -0.4608
C 0.7344 -0.3600 0.9949
H 2.2828 1.2961 -1.4604
C -1.0956 -1.0468 -0.5943
H 0.8942 -1.4173 1.2364
H 3.0196 2.2486 0.6955
H -0.4945 1.2286 1.8088
C 1.5549 1.8210 -0.8343
H 2.8347 -0.1898 0.5856
H -2.3902 -0.1840 2.4984
H -0.1099 1.1414 -2.0262
C -2.1469 -0.5138 0.3785
H 1.3584 2.4012 1.2263
H -1.4943 -1.6358 2.0856
H 0.9731 -0.8341 -1.0784
H -2.3928 0.5219 0.1263
H -0.5520 1.7222 -0.4315
H -0.8961 -2.0933 -0.3461
N -1.2371 -1.7494 -2.9763
H -2.3845 -0.3069 -2.2749
C 0.1962 1.1419 -0.9780
H -3.0680 -1.0899 0.2701
H 0.0520 0.0580 2.9909
C 2.0737 0.3644 1.1431
C 2.0307 1.7951 0.6136
C -1.6419 -0.5861 1.8141
H -0.0751 -3.1423 -3.3865

Rotational constants (GHz): 1.116, 0.624, 0.492

### O/N=C/[C@@H]1CCC[C@H]2CCCCCC[C@@H]21, C13H23NO

38
O/N=C/[C@@H]1CCC[C@H]2CCCCCC[C@@H]21
H -0.7331 0.5183 2.8663
H -1.0534 -1.7814 -0.8113
H -1.7253 1.8169 -1.4919
H -2.8077 3.1078 0.3469
C 2.7081 0.0628 -0.5282
C -2.4414 -0.1399 -0.8875
H -2.8817 -0.5162 0.0358
C 1.5137 0.5100 1.6160
C 2.7740 -0.0639 0.9869
H -3.0659 -0.5408 -1.6876
H -1.4950 2.5508 2.2336
H 1.4799 1.5860 1.4155
C -2.5830 2.0467 0.4795
H 1.7975 -4.5822 -2.5659
H 0.1500 1.0163 -0.7099
H 3.6549 0.4547 1.3680
C 1.5461 -2.0947 -0.9770
H -3.4275 1.6229 1.0320
C 0.1663 -0.0465 -0.4446
H 1.5450 0.3965 2.7019
H -0.4869 2.3871 0.8273
C -1.3323 1.9323 1.3494
C -2.5414 1.3914 -0.9008
H -1.8521 -0.1351 1.7100
C 1.4529 -0.6053 -1.0988
H -0.8424 -0.7240 -2.1762
H 0.2428 -1.1927 1.3677
H 1.5461 -2.5822 -0.0042
C -0.9754 0.5046 1.8013
N 1.6417 -2.8018 -2.0317
H 2.6816 1.1234 -0.7945
H 3.5947 -0.3649 -0.9980
C 0.2261 -0.1321 1.0873
H -3.4600 1.6757 -1.4172
H 2.8841 -1.1137 1.2718
C -1.0394 -0.7264 -1.0999
O 1.7376 -4.1673 -1.7031
H 1.4010 -0.3933 -2.1689

Rotational constants (GHz): 0.887, 0.407, 0.319